# Geometry (calculated, isolated molecules, Å, at the energy minimum)

29
C13H11F2NO2
C -2.32 0.43 0.72
O -5.55 3.54 2.10
H 0.44 2.08 -0.50
H 1.96 -2.23 -0.53
H -3.41 4.11 1.21
C 1.84 -0.16 -0.80
C -1.84 2.78 0.55
H 5.53 -2.55 -1.97
C 4.10 -3.94 -1.13
C -1.43 1.46 0.37
H 4.26 -0.54 -1.77
C -3.94 2.05 1.40
H -2.04 -0.60 0.58
C -3.09 3.09 1.06
C -0.10 1.20 -0.17
H 2.34 0.74 -1.15
C -3.57 0.72 1.24
F 4.09 -4.77 -2.20
C 0.51 0.00 -0.26
O -5.99 1.42 2.23
H -4.27 -0.06 1.50
H -1.17 3.59 0.28
F 4.99 -4.46 -0.24
H 0.01 -0.89 0.08
N -5.26 2.36 1.95
H 3.12 -3.98 -0.67
C 3.81 -1.46 -1.43
C 4.54 -2.58 -1.55
C 2.47 -1.34 -0.88
SMILES: O=[N+]([O-])c1ccc(/C=C/C=C/C=C\C(F)F)cc1